Calculated bonds broken and formed (isolated molecules, 298.15 K, bond dissociation enthalpies in kJ/mol, ±1.8 kJ/mol)

CC(=O)C1C=C1 + hydrogen chloride (Cl) -> ClC1C=C1 + acetaldehyde (CC=O)
Broken: C-C in CC(=O)C1C=C1 362.2, Cl-H in hydrogen chloride (Cl) 431.1
Formed: C-Cl in ClC1C=C1 369.6, C-H in acetaldehyde (CC=O) 372.9
ΔH = 793.3 - 742.5 = 50.8 kJ/mol

CC(C)CNC(=O)NCO + ammonia (N) -> NC(=O)NCO + CC(C)CN
Broken: C-N in CC(C)CNC(=O)NCO 403.1, N-H in ammonia (N) 448.6
Formed: C-N in NC(=O)NCO 415.0, N-H in CC(C)CN 414.6
ΔH = 851.7 - 829.6 = 22.1 kJ/mol

CCCC1CC1 + hydrogen sulfide (S) -> SCCC1CC1 + methane (C)
Broken: C-C in CCCC1CC1 374.1, S-H in hydrogen sulfide (S) 380.5
Formed: C-S in SCCC1CC1 313.3, C-H in methane (C) 438.0
ΔH = 754.6 - 751.3 = 3.3 kJ/mol